# Computed bond dissociation enthalpies of O=c1ccn(O)cc1 (isolated molecules, 298.15 K, machine-learned potential, ±0.5 kcal/mol)

| bond | radicals formed | bond dissociation enthalpy (kcal/mol) |
| --- | --- | --- |
| C-H | O=c1[c]cn(O)cc1 + [H] (hydrogen atom) | 115.9 |
| C-H | O=c1c[c]n(O)cc1 + [H] (hydrogen atom) | 112.9 |
| O-H | [O]n1ccc(=O)cc1 + [H] (hydrogen atom) | 72.9 |
| N-O | O=C1C=C[N]C=C1 + [OH] (hydroxyl radical) | 48.5 |